Computed reaction energies (isolated molecules, 298.15 K, from a machine-learned potential, ±0.7 kcal/mol)

reaction: heat of reaction (kcal/mol), Gibbs energy of reaction (kcal/mol)
- c1cc2scnc2nn1 + O[N+](=O)[O-] ⇌ O=[N+]([O-])c1cc2scnc2nn1 + O: -24.9, -23.6
- c1cc2scnc2nn1 + ClCl ⇌ Clc1cnnc2ncsc12 + Cl: -28.1, -27.7
- c1cc2scnc2nn1 + O[N+](=O)[O-] ⇌ O=[N+]([O-])c1nc2nnccc2s1 + O: -21.3, -20.1
- c1cc2scnc2nn1 + ClCl ⇌ Clc1cc2scnc2nn1 + Cl: -28.2, -27.7